Distorted molecules: calculated positions (Å) and forces (kJ/mol/Å, ±0.9); atoms in the order of the SMILES, hydrogens last

COC(=O)/C=C/C=C\CO:

Energy above the relaxed shape: 1146.6 kJ/mol

Positions:
C1 0.014 -2.552 3.526
O2 -0.628 -2.278 2.173
C3 0.078 -1.133 1.537
O4 1.020 -0.636 1.997
C5 -0.543 -1.054 0.331
C6 -0.332 0.104 -0.689
C7 -0.609 0.368 -1.769
C8 -0.170 1.382 -2.575
C9 0.902 2.465 -2.123
O10 0.347 3.682 -2.362
H11 0.961 -2.742 3.267
H12 -0.038 -1.498 4.280
H13 -0.593 -3.403 3.961
H14 -1.408 -1.595 0.207
H15 0.671 0.663 -0.105
H16 -1.477 -0.229 -2.085
H17 -0.572 1.432 -3.502
H18 1.072 2.134 -1.504
H19 1.540 2.259 -3.008
H20 -0.289 3.641 -1.616

Forces:
C1 -498.2 300.0 95.0
O2 168.6 164.9 182.6
C3 -199.1 -425.2 194.2
O4 266.4 187.3 152.6
C5 -124.7 545.1 -690.4
C6 1026.5 -638.7 2554.5
C7 -721.8 358.1 -1830.6
C8 127.3 45.1 238.3
C9 -1009.3 1152.7 -3761.3
O10 -120.5 131.0 263.4
H11 349.9 -93.4 -12.3
H12 7.8 -312.3 -220.8
H13 94.6 109.4 -48.4
H14 -154.2 -151.7 -38.7
H15 -255.4 -92.5 -171.9
H16 21.2 11.5 -99.7
H17 -104.3 51.3 -270.4
H18 1049.3 -1522.3 3431.3
H19 84.3 41.6 120.1
H20 -8.4 138.1 -87.2

NC(=O)CC(=S)Oc1ccccc1:

Energy above the relaxed shape: 192.9 kJ/mol

Positions:
N1 -1.081 -0.213 3.481
C2 -2.126 -0.218 2.621
O3 -3.118 0.466 2.764
C4 -1.993 -1.198 1.452
C5 -0.710 -1.027 0.692
S6 0.692 -1.781 1.041
O7 -0.889 -0.138 -0.294
C8 0.164 0.365 -0.838
C9 0.984 1.303 -0.669
C10 2.036 1.709 -1.482
C11 2.293 1.046 -2.677
C12 1.496 -0.026 -3.066
C13 0.441 -0.441 -2.262
H14 -0.268 -0.779 3.312
H15 -1.120 0.397 4.276
H16 -2.034 -2.209 1.849
H17 -2.841 -1.016 0.798
H18 0.763 1.799 0.265
H19 2.652 2.543 -1.180
H20 3.110 1.366 -3.306
H21 1.694 -0.540 -3.996
H22 -0.191 -1.272 -2.540

Forces:
N1 0.5 0.2 0.0
C2 -1.4 8.0 2.7
O3 3.9 -4.7 -1.4
C4 -0.3 -20.0 -13.9
C5 -19.3 -53.3 78.3
S6 -12.5 14.5 -5.9
O7 -258.0 9.7 285.6
C8 55.5 -695.4 -1022.9
C9 177.3 466.1 379.5
C10 86.7 -38.2 -156.4
C11 34.6 110.9 103.3
C12 -149.2 -97.3 61.6
C13 49.4 221.8 243.3
H14 -1.1 1.1 2.2
H15 0.4 -1.9 -2.3
H16 -2.4 -0.4 1.3
H17 -1.1 0.9 0.0
H18 55.6 80.0 29.6
H19 -6.8 -3.5 3.2
H20 1.7 3.7 2.0
H21 -1.2 -3.2 -3.8
H22 -12.4 1.2 14.2